Bonds broken and formed (calculated, isolated molecules, 298.15 K, bond dissociation enthalpies in kJ/mol, ±3 kJ/mol)

CC(=O)c1ccc2c(C(N)=O)c[nH]c2c1 + N (ammonia) -> CC(N)=O (acetamide) + NC(=O)c1c[nH]c2ccccc12: ΔH -19.9 kJ/mol
  broken: C-C in CC(=O)c1ccc2c(C(N)=O)c[nH]c2c1 415.4, N-H in N (ammonia) 448.6
  formed: C-N in CC(N)=O (acetamide) 410.2, C-H in NC(=O)c1c[nH]c2ccccc12 473.7